Conformers of C=C/C=C(\C#N)C(=O)F, computed (isolated molecules, atoms numbered as in the SMILES, hydrogens last, machine-learned potential, ±0.4 kJ/mol)

conformer,shape,relative energy (kJ/mol)
1,C1-C2-C3-C4 180°; C3-C4-C7-O8 0°,0.0
2,C1-C2-C3-C4 9°; C3-C4-C7-O8 1°,14.9